Isomers (calculated, gas phase, 298.15 K, from a machine-learned potential, ±0.012 eV)

**C12H11N3O3**

isomer: ΔH relative to the lowest isomer listed (eV)
C=C(/C=N\O)Oc1ccc2c(C(C)=O)[nH]nc2c1: 0.071
C=C(/C=N/O)Oc1ccc2c(C(C)=O)[nH]nc2c1: 0.000

**C13H22F3NO**

CC(C)(C)[C@@H]1CC[C@@H]2NCO[C@H]2[C@@H](C(F)(F)F)C1: 0.151
CC(C)(C)[C@@H]1CC[C@@H]2NCO[C@@H]2[C@@H](C(F)(F)F)C1: 0.101
CC(C)(C)[C@@H]1CC[C@@H]2NCO[C@@H]2[C@H](C(F)(F)F)C1: 0.047
CC(C)(C)[C@@H]1CC[C@H]2NCO[C@@H]2[C@@H](C(F)(F)F)C1: 0.000